Computed conformers (isolated molecules, atoms numbered as in the SMILES, hydrogens last, from a machine-learned potential, ±0.004 eV)

**O/N=C(/F)COc1ccccc1**

conformer: shape, energy above the lowest (eV)
1: H13-O1-N2-C3 -178°; N2-C3-C5-O6 134°; C3-C5-O6-C7 -70°; C5-O6-C7-C8 -5°, 0.000
2: H13-O1-N2-C3 -177°; N2-C3-C5-O6 124°; C3-C5-O6-C7 179°; C5-O6-C7-C8 2°, 0.049
3: H13-O1-N2-C3 -179°; N2-C3-C5-O6 180°; C3-C5-O6-C7 180°; C5-O6-C7-C8 -180°, 0.065
4: H13-O1-N2-C3 178°; N2-C3-C5-O6 66°; C3-C5-O6-C7 73°; C5-O6-C7-C8 0°, 0.100

**O/N=C(\F)COc1ccccc1**

1: H13-O1-N2-C3 180°; N2-C3-C5-O6 128°; C3-C5-O6-C7 -74°; C5-O6-C7-C8 -1°, 0.000
2: H13-O1-N2-C3 180°; N2-C3-C5-O6 118°; C3-C5-O6-C7 178°; C5-O6-C7-C8 3°, 0.013
3: H13-O1-N2-C3 179°; N2-C3-C5-O6 117°; C3-C5-O6-C7 96°; C5-O6-C7-C8 167°, 0.063
4: H13-O1-N2-C3 -1°; N2-C3-C5-O6 -126°; C3-C5-O6-C7 74°; C5-O6-C7-C8 2°, 0.074

**C#CC#C[C@@H]1C[C@H](C)[C@@H](C(C)(C)C)[C@@H](/C=N/O)C[C@H](O)N1**

1: C7-C9-C10-C11 59°; C9-C14-C15-N16 -126°; C15-N16-O17-H42 -180°; C18-C19-O20-H46 -78°, 0.000
2: C7-C9-C10-C11 72°; C9-C14-C15-N16 124°; C15-N16-O17-H42 -180°; C18-C19-O20-H46 46°, 0.021
3: C7-C9-C10-C11 -167°; C9-C14-C15-N16 120°; C15-N16-O17-H42 -179°; C18-C19-O20-H46 -31°, 0.043
4: C7-C9-C10-C11 49°; C9-C14-C15-N16 -128°; C15-N16-O17-H42 -180°; C18-C19-O20-H46 -179°, 0.050
5: C7-C9-C10-C11 59°; C9-C14-C15-N16 -85°; C15-N16-O17-H42 178°; C18-C19-O20-H46 -180°, 0.055

**C#CC#C[C@@H]1C[C@H](C)[C@@H](C(C)(C)C)[C@H](/C=N/O)C[C@@H](O)N1**

1: C7-C9-C10-C11 62°; C9-C14-C15-N16 134°; C15-N16-O17-H42 178°; C18-C19-O20-H46 51°, 0.000
2: C7-C9-C10-C11 61°; C9-C14-C15-N16 -1°; C15-N16-O17-H42 -180°; C18-C19-O20-H46 84°, 0.027
3: C7-C9-C10-C11 -63°; C9-C14-C15-N16 115°; C15-N16-O17-H42 -179°; C18-C19-O20-H46 83°, 0.057
4: C7-C9-C10-C11 -175°; C9-C14-C15-N16 132°; C15-N16-O17-H42 178°; C18-C19-O20-H46 -57°, 0.063

**C[Si](C)(C)/C=C/[C@@H](C=O)C(N)=O**

1: C1-Si2-C5-C6 1°; C5-C6-C7-C8 113°; C6-C7-C8-O9 90°; C6-C7-C10-N11 -80°; C7-C10-N11-H26 -22°; hydrogen bond N11-H···O9 2.02 Å, 0.000
2: C1-Si2-C5-C6 0°; C5-C6-C7-C8 -22°; C6-C7-C8-O9 106°; C6-C7-C10-N11 -100°; C7-C10-N11-H26 -179°; hydrogen bond N11-H···O9 1.98 Å, 0.005
3: C1-Si2-C5-C6 -2°; C5-C6-C7-C8 95°; C6-C7-C8-O9 -174°; C6-C7-C10-N11 177°; C7-C10-N11-H26 172°; hydrogen bond N11-H···O9 2.15 Å, 0.021
4: C1-Si2-C5-C6 -126°; C5-C6-C7-C8 135°; C6-C7-C8-O9 -8°; C6-C7-C10-N11 10°; C7-C10-N11-H26 175°, 0.021

**CN(C)C[C@@H](C=O)c1ccc(Cl)cc1**

1: C1-N2-C4-C5 -171°; N2-C4-C5-C6 51°; C4-C5-C6-O7 -132°; C4-C5-C8-C9 164°, 0.000
2: C1-N2-C4-C5 -70°; N2-C4-C5-C6 -178°; C4-C5-C6-O7 7°; C4-C5-C8-C9 -65°, 0.005
3: C1-N2-C4-C5 -155°; N2-C4-C5-C6 69°; C4-C5-C6-O7 29°; C4-C5-C8-C9 -70°, 0.006
4: C1-N2-C4-C5 -162°; N2-C4-C5-C6 158°; C4-C5-C6-O7 4°; C4-C5-C8-C9 125°, 0.027
5: C1-N2-C4-C5 69°; N2-C4-C5-C6 84°; C4-C5-C6-O7 31°; C4-C5-C8-C9 110°, 0.055